Vibrations (computed, isolated molecules, harmonic):

CC(=O)CS(=O)(=O)c1cc2c(c3ncnnc13)CS2, C11H9N3O3S2:

Harmonic vibrations (cm^-1): 33, 35, 55, 94, 112, 131, 144, 156, 170, 201, 208, 244, 252, 286, 306, 349, 383, 394, 406, 457, 497, 522, 527, 537, 577, 602, 614, 632, 679, 684, 737, 774, 798, 822, 833, 884, 895, 916, 930, 973, 983, 1011, 1044, 1053, 1073, 1079, 1132, 1141, 1170, 1185, 1206, 1227, 1280, 1281, 1299, 1382, 1398, 1399, 1423, 1446, 1450, 1470, 1475, 1485, 1511, 1545, 1593, 1635, 1771, 3042, 3076, 3096, 3115, 3160, 3164, 3169, 3209, 3218
Zero-point energy: 121.9 kcal/mol
Entropy at 298.15 K (vibrations below 60 cm^-1 counted as 60): 546.8 J/(mol K)
Rotational constants (GHz): 0.456, 0.271, 0.216

O=C(Nc1nccs1)c1c(C(F)F)noc1S, C8H5F2N3O2S2:

Harmonic vibrations (cm^-1): 30, 45, 69, 74, 91, 106, 146, 186, 204, 205, 246, 319, 350, 373, 398, 438, 465, 472, 521, 541, 582, 610, 624, 632, 660, 705, 720, 730, 777, 786, 836, 887, 894, 906, 927, 964, 1024, 1080, 1089, 1124, 1172, 1192, 1250, 1286, 1337, 1359, 1375, 1385, 1466, 1474, 1518, 1539, 1596, 1606, 1685, 2577, 3145, 3234, 3264, 3598
Zero-point energy: 84.2 kcal/mol
Entropy at 298.15 K (vibrations below 60 cm^-1 counted as 60): 520.0 J/(mol K)
Rotational constants (GHz): 0.589, 0.268, 0.191